## Enthalpies of isomers (computed, gas phase, 298.15 K)

### C12H17N3 (±1 kJ/mol)

isomer: ΔH relative to the lowest isomer listed (kJ/mol)
C(=N/c1ccncn1)/C1CCCCCC1: 7.9
C(=N\c1ccncn1)/C1CCCCCC1: 0.0

### C8H9NO (±1.9 kJ/mol)

C#CCc1cc(CC)on1: 340.3
acetamidobenzene, CC(=O)Nc1ccccc1: 0.0
Cc1cccc(/C=N/O)c1: 184.9
CC(=O)CC1=C[C@@H](C#N)C1: 211.5
O/N=C/Cc1ccccc1: 203.2
c1cc([C@@H]2CCO2)ccn1: 179.1

### C5H13OPSi (±0.8 kJ/mol)

CP(C)C/C(O)=C\[SiH3]: 2.1
CP(C)C/C(O)=C/[SiH3]: 0.0

### C8H14O2 (±0.8 kJ/mol)

CC[C@@H]1CC[C@H](C(=O)O)C1: 0.1
CC[C@@H]1CC[C@@H](C(=O)O)C1: 0.0